# Calculated bond dissociation enthalpy by substituent (gas phase, 298.15 K, ±2 kJ/mol)

{"substituent": "propynyl", "molecule": "CC#CCC(O)=S", "product": "CC#C[CH]C(O)=S + [H]", "bond_dissociation_enthalpy_kj_per_mol": 327.6}
{"substituent": "chloro", "molecule": "OC(=S)CCl", "product": "OC(=S)[CH]Cl + [H]", "bond_dissociation_enthalpy_kj_per_mol": 350.1}
{"substituent": "phenyl", "molecule": "OC(=S)Cc1ccccc1", "product": "OC(=S)[CH]c1ccccc1 + [H]", "bond_dissociation_enthalpy_kj_per_mol": 362.2}
{"substituent": "2-oxopropyl", "molecule": "CC(=O)CCC(O)=S", "product": "CC(=O)C[CH]C(O)=S + [H]", "bond_dissociation_enthalpy_kj_per_mol": 371.7}
{"substituent": "hydroxymethyl", "molecule": "OCCC(O)=S", "product": "OC[CH]C(O)=S + [H]", "bond_dissociation_enthalpy_kj_per_mol": 377.1}

{"substituent": "isopropenyl", "molecule": "C=C(C)CC(=O)CCO", "product": "C=C(C)CC(=O)C[CH]O + [H]", "bond_dissociation_enthalpy_kj_per_mol": 396.2}
{"substituent": "oxiranyl", "molecule": "O=C(CCO)CC1CO1", "product": "O=C(C[CH]O)CC1CO1 + [H]", "bond_dissociation_enthalpy_kj_per_mol": 397.1}
{"substituent": "silyl", "molecule": "O=C(C[SiH3])CCO", "product": "O=C(C[SiH3])C[CH]O + [H]", "bond_dissociation_enthalpy_kj_per_mol": 398.0}
{"substituent": "phenoxy", "molecule": "O=C(CCO)COc1ccccc1", "product": "O=C(C[CH]O)COc1ccccc1 + [H]", "bond_dissociation_enthalpy_kj_per_mol": 398.5}
{"substituent": "acetoxy", "molecule": "CC(=O)OCC(=O)CCO", "product": "CC(=O)OCC(=O)C[CH]O + [H]", "bond_dissociation_enthalpy_kj_per_mol": 403.3}

{"substituent": "aminomethyl", "molecule": "NCCC(N)CF", "product": "[NH]C(CF)CCN + [H]", "bond_dissociation_enthalpy_kj_per_mol": 420.5}
{"substituent": "chloro", "molecule": "NC(CF)CCl", "product": "[NH]C(CF)CCl + [H]", "bond_dissociation_enthalpy_kj_per_mol": 425.1}
{"substituent": "hydroxymethyl", "molecule": "NC(CF)CCO", "product": "[NH]C(CF)CCO + [H]", "bond_dissociation_enthalpy_kj_per_mol": 425.3}
{"substituent": "benzyl", "molecule": "NC(CF)CCc1ccccc1", "product": "[NH]C(CF)CCc1ccccc1 + [H]", "bond_dissociation_enthalpy_kj_per_mol": 425.5}
{"substituent": "acetoxy", "molecule": "CC(=O)OCC(N)CF", "product": "CC(=O)OCC([NH])CF + [H]", "bond_dissociation_enthalpy_kj_per_mol": 426.0}